Computed conformers (gas phase, atoms numbered as in the SMILES, hydrogens last, ±0.4 kJ/mol)

**C1C[C@H](C2CC2)CO1**

conformer: shape; relative energy (kJ/mol)
1: C2-C3-C4-C5 157°; 0.0
2: C2-C3-C4-C5 157°; 0.6
3: C2-C3-C4-C5 -89°; 2.2
4: C2-C3-C4-C5 32°; 4.4
5: C2-C3-C4-C5 -144°; 5.2

**CC[C@H](O)/C=C/N**

conformer: shape | relative energy (kJ/mol)
1: C1-C2-C3-O4 -173°; C2-C3-O4-H14 -169°; C2-C3-C5-C6 -127°; C5-C6-N7-H17 -150° | 0.0
2: C1-C2-C3-O4 -59°; C2-C3-O4-H14 -169°; C2-C3-C5-C6 -127°; C5-C6-N7-H17 -18° | 0.4
3: C1-C2-C3-O4 64°; C2-C3-O4-H14 -169°; C2-C3-C5-C6 -125°; C5-C6-N7-H17 -150° | 3.2
4: C1-C2-C3-O4 -175°; C2-C3-O4-H14 46°; C2-C3-C5-C6 -118°; C5-C6-N7-H17 19° | 6.3
5: C1-C2-C3-O4 -59°; C2-C3-O4-H14 -79°; C2-C3-C5-C6 6°; C5-C6-N7-H17 18° | 6.6

**CC[C@H](O)/C=C\N**

1: C1-C2-C3-O4 -59°; C2-C3-O4-H14 -76°; C2-C3-C5-C6 178°; C5-C6-N7-H17 -160°; hydrogen bond N7-H···O4 2.21 Å | 0.0
2: C1-C2-C3-O4 -59°; C2-C3-O4-H14 -179°; C2-C3-C5-C6 77°; C5-C6-N7-H17 22°; hydrogen bond N7-H···O4 2.16 Å | 1.7
3: C1-C2-C3-O4 61°; C2-C3-O4-H14 -76°; C2-C3-C5-C6 177°; C5-C6-N7-H17 -25°; hydrogen bond N7-H···O4 2.18 Å | 2.2
4: C1-C2-C3-O4 -171°; C2-C3-O4-H14 -167°; C2-C3-C5-C6 -109°; C5-C6-N7-H17 -18° | 6.0
5: C1-C2-C3-O4 -172°; C2-C3-O4-H14 -167°; C2-C3-C5-C6 -118°; C5-C6-N7-H17 156° | 6.7

**COCN(C=O)CP(C)C**

1: C1-O2-C3-N4 -68°; O2-C3-N4-C5 108°; C3-N4-C5-O6 -177°; C3-N4-C7-P8 -82°; N4-C7-P8-C9 178° | 0.0
2: C1-O2-C3-N4 -67°; O2-C3-N4-C5 100°; C3-N4-C5-O6 -169°; C3-N4-C7-P8 -100°; N4-C7-P8-C9 -53° | 2.3
3: C1-O2-C3-N4 69°; O2-C3-N4-C5 -107°; C3-N4-C5-O6 174°; C3-N4-C7-P8 -103°; N4-C7-P8-C9 146° | 4.0
4: C1-O2-C3-N4 -173°; O2-C3-N4-C5 -99°; C3-N4-C5-O6 176°; C3-N4-C7-P8 82°; N4-C7-P8-C9 178° | 6.0
5: C1-O2-C3-N4 -67°; O2-C3-N4-C5 111°; C3-N4-C5-O6 -175°; C3-N4-C7-P8 -53°; N4-C7-P8-C9 97° | 7.1